# Conformers (computed, gas phase, atoms numbered as in the SMILES, hydrogens last, ±0.1 kcal/mol)

## [SiH3]C1=C[C@H]1C1CCC1

| conformer | shape | energy above the lowest (kcal/mol) |
| --- | --- | --- |
| 1 | C3-C4-C5-C6 37° | 0.00 |
| 2 | C3-C4-C5-C6 155° | 0.03 |
| 3 | C3-C4-C5-C6 -87° | 0.26 |
| 4 | C3-C4-C5-C6 17° | 0.90 |
| 5 | C3-C4-C5-C6 -104° | 1.11 |

## CC(=O)/C=C(/O)c1ccncc1

| conformer | shape | energy above the lowest (kcal/mol) |
| --- | --- | --- |
| 1 | C1-C2-C4-C5 -180°; C4-C5-O6-H17 -172°; C4-C5-C7-C8 -128° | 0.00 |
| 2 | C1-C2-C4-C5 -177°; C4-C5-O6-H17 -4°; C4-C5-C7-C8 138° | 0.36 |
| 3 | C1-C2-C4-C5 -16°; C4-C5-O6-H17 -5°; C4-C5-C7-C8 -55° | 0.79 |
| 4 | C1-C2-C4-C5 -4°; C4-C5-O6-H17 -2°; C4-C5-C7-C8 110° | 0.87 |

## C#C[C@H]1CC(=O)N(C(=O)O)C1

| conformer | shape | energy above the lowest (kcal/mol) |
| --- | --- | --- |
| 1 | C5-N7-C8-O9 175°; N7-C8-O10-H16 2°; hydrogen bond O10-H···O6 1.71 Å | 0.00 |
| 2 | C5-N7-C8-O9 -176°; N7-C8-O10-H16 -2°; hydrogen bond O10-H···O6 1.71 Å | 0.38 |
| 3 | C5-N7-C8-O9 -173°; N7-C8-O10-H16 180° | 6.72 |
| 4 | C5-N7-C8-O9 -8°; N7-C8-O10-H16 179° | 7.92 |

## C=CO[C@H](C=C)OC

| conformer | shape | energy above the lowest (kcal/mol) |
| --- | --- | --- |
| 1 | C1-C2-O3-C4 -178°; C2-O3-C4-C5 62°; O3-C4-C5-C6 -134°; O3-C4-O7-C8 -64° | 0.00 |
| 2 | C1-C2-O3-C4 -9°; C2-O3-C4-C5 -166°; O3-C4-C5-C6 5°; O3-C4-O7-C8 56° | 0.12 |
| 3 | C1-C2-O3-C4 -173°; C2-O3-C4-C5 -171°; O3-C4-C5-C6 6°; O3-C4-O7-C8 62° | 0.43 |
| 4 | C1-C2-O3-C4 -8°; C2-O3-C4-C5 -166°; O3-C4-C5-C6 -146°; O3-C4-O7-C8 48° | 0.55 |
| 5 | C1-C2-O3-C4 6°; C2-O3-C4-C5 -86°; O3-C4-C5-C6 123°; O3-C4-O7-C8 -68° | 1.08 |